Reaction enthalpies from bond strengths, calculated (isolated molecules, 298.15 K, bond dissociation enthalpies in kcal/mol, from a machine-learned potential, ±0.5 kcal/mol)

FC(F)(F)c1ccnc(Cl)c1 + hydrogen chloride (Cl) -> FC(F)(F)c1cc(Cl)ncc1Cl + hydrogen ([H][H]): ΔH 19.2 kcal/mol
  broken: C-H in FC(F)(F)c1ccnc(Cl)c1 115.9, Cl-H in hydrogen chloride (Cl) 103.0
  formed: C-Cl in FC(F)(F)c1cc(Cl)ncc1Cl 95.6, H-H in hydrogen ([H][H]) 104.1